# Enthalpies of isomers (calculated, isolated molecules, 298.15 K, ±0.2 kcal/mol)

## C6H5N3O4S

| isomer | ΔH relative to the lowest isomer listed (kcal/mol) |
| --- | --- |
| O=C(c1cncs1)[C@H](/C=N\O)[N+](=O)[O-] | 0.3 |
| O=C(c1cncs1)[C@H](/C=N/O)[N+](=O)[O-] | 0.0 |

## C11H23N

| isomer | ΔH relative to the lowest isomer listed (kcal/mol) |
| --- | --- |
| CC(C)[C@H]1CCCC[C@H]1N(C)C | 4.9 |
| CC(C)[C@H]1CCCC[C@@H]1N(C)C | 0.0 |

## C12H20FN3O4S

| isomer | ΔH relative to the lowest isomer listed (kcal/mol) |
| --- | --- |
| COC(=O)[C@H]1CN[C@H](F)[C@@](O)(CSC2CNC2)[C@@H]1/C=N\O | 2.7 |
| COC(=O)[C@H]1CN[C@H](F)[C@](O)(CSC2CNC2)[C@H]1/C=N\O | 2.0 |
| COC(=O)[C@H]1CN[C@H](F)[C@@](O)(CSC2CNC2)[C@H]1/C=N\O | 1.1 |
| COC(=O)[C@H]1CN[C@H](F)[C@@](O)(CSC2CNC2)[C@@H]1/C=N/O | 0.0 |

## C7H12OS

| isomer | ΔH relative to the lowest isomer listed (kcal/mol) |
| --- | --- |
| CSCO/C=C/C1CC1 | 1.2 |
| CSCO/C=C\C1CC1 | 0.0 |

## C5H9NO4S

| isomer | ΔH relative to the lowest isomer listed (kcal/mol) |
| --- | --- |
| C[S@](=O)[C@H](CC(N)=O)C(=O)O | 0.5 |
| C[S@](=O)[C@@H](CC(N)=O)C(=O)O | 0.0 |

## C6H8O2S

| isomer | ΔH relative to the lowest isomer listed (kcal/mol) |
| --- | --- |
| C=C(/C=C\SC)C(=O)O | 0.2 |
| C=C(/C=C/SC)C(=O)O | 0.0 |

## C6H12N2O2

| isomer | ΔH relative to the lowest isomer listed (kcal/mol) |
| --- | --- |
| ON[C@]12CCC[C@@H]1NCO2 | 15.9 |
| ON[C@]12CCC[C@H]1NCO2 | 0.0 |

## C8H11NSi

| isomer | ΔH relative to the lowest isomer listed (kcal/mol) |
| --- | --- |
| Nc1cccc(/C=C\[SiH3])c1 | 2.1 |
| Nc1cccc(/C=C/[SiH3])c1 | 0.0 |